# Conformers (calculated, gas phase, atoms numbered as in the SMILES, hydrogens last, from a machine-learned potential, ±0.004 eV)

## CO[C@@]1(S(=O)(=O)Nc2c[nH]cn2)CCNC[C@@H]1/C=N\OC(F)(F)F

conformer,shape,energy above the lowest (eV)
1,C1-O2-C3-S4 -81°; O2-C3-S4-O5 -165°; C3-S4-N7-C8 -74°; S4-N7-C8-C9 -55°; C16-C17-C18-N19 80°; O2 on C3 axial; S4 on C3 equatorial; C18 on C17 axial,0.000
2,C1-O2-C3-S4 -93°; O2-C3-S4-O5 164°; C3-S4-N7-C8 -86°; S4-N7-C8-C9 -17°; C16-C17-C18-N19 77°; O2 on C3 axial; S4 on C3 equatorial; C18 on C17 axial,0.259
3,C1-O2-C3-S4 -72°; O2-C3-S4-O5 51°; C3-S4-N7-C8 78°; S4-N7-C8-C9 176°; C16-C17-C18-N19 107°; O2 on C3 axial; S4 on C3 equatorial; C18 on C17 axial,0.342
4,C1-O2-C3-S4 66°; O2-C3-S4-O5 20°; C3-S4-N7-C8 107°; S4-N7-C8-C9 -116°; C16-C17-C18-N19 108°; O2 on C3 axial; S4 on C3 equatorial; C18 on C17 axial,0.375
5,C1-O2-C3-S4 -170°; O2-C3-S4-O5 174°; C3-S4-N7-C8 76°; S4-N7-C8-C9 58°; C16-C17-C18-N19 129°,0.498

## CO[C@@]1(S(=O)(=O)Nc2c[nH]cn2)CCNC[C@H]1/C=N/OC(F)(F)F

conformer,shape,energy above the lowest (eV)
1,C1-O2-C3-S4 -65°; O2-C3-S4-O5 -39°; C3-S4-N7-C8 -70°; S4-N7-C8-C9 -71°; C16-C17-C18-N19 -121°; O2 on C3 axial; S4 on C3 equatorial; C18 on C17 equatorial,0.000
2,C1-O2-C3-S4 -78°; O2-C3-S4-O5 -164°; C3-S4-N7-C8 69°; S4-N7-C8-C9 59°; C16-C17-C18-N19 -112°; O2 on C3 axial; S4 on C3 equatorial; C18 on C17 equatorial,0.007
3,C1-O2-C3-S4 83°; O2-C3-S4-O5 176°; C3-S4-N7-C8 80°; S4-N7-C8-C9 50°; C16-C17-C18-N19 0°; O2 on C3 axial; S4 on C3 equatorial; C18 on C17 equatorial,0.154
4,C1-O2-C3-S4 -91°; O2-C3-S4-O5 176°; C3-S4-N7-C8 -88°; S4-N7-C8-C9 -23°; C16-C17-C18-N19 -91°; O2 on C3 axial; S4 on C3 equatorial; C18 on C17 equatorial,0.198
5,C1-O2-C3-S4 -75°; O2-C3-S4-O5 64°; C3-S4-N7-C8 72°; S4-N7-C8-C9 60°; C16-C17-C18-N19 -124°,0.241

## C[C@@]1(C#N)C[C@H](NC(=O)Nc2ccncn2)S[C@@H]1F

conformer,shape,energy above the lowest (eV)
1,C5-C6-N7-C8 153°; C6-N7-C8-O9 -7°; N7-C8-N10-C11 -5°; C8-N10-C11-C12 -179°; hydrogen bond N7-H···N16 1.92 Å,0.000
2,C5-C6-N7-C8 148°; C6-N7-C8-O9 -7°; N7-C8-N10-C11 -5°; C8-N10-C11-C12 -179°; hydrogen bond N7-H···N16 1.89 Å,0.065
3,C5-C6-N7-C8 74°; C6-N7-C8-O9 3°; N7-C8-N10-C11 6°; C8-N10-C11-C12 174°; hydrogen bond N7-H···N16 1.91 Å,0.092
4,C5-C6-N7-C8 -58°; C6-N7-C8-O9 10°; N7-C8-N10-C11 7°; C8-N10-C11-C12 176°; hydrogen bond N7-H···N16 1.90 Å,0.146

## O=C(N[C@@H](B(O)O)S(=O)(=O)c1ncn[nH]1)[C@H]1CCCCCN1

conformer,shape,energy above the lowest (eV)
1,O1-C2-N3-C4 -9°; C2-N3-C4-B5 75°; N3-C4-B5-O6 -55°; C4-B5-O6-H25 -1°; C4-B5-O7-H26 178°; hydrogen bond N3-H···N22 2.08 Å; hydrogen bond O6-H···O1 1.81 Å,0.000
2,O1-C2-N3-C4 -9°; C2-N3-C4-B5 146°; N3-C4-B5-O6 75°; C4-B5-O6-H25 10°; C4-B5-O7-H26 177°; hydrogen bond O6-H···O9 2.08 Å; hydrogen bond N15-H···N22 1.99 Å,0.003

## COC[P@@](C)c1ccc([N+](=O)[O-])c(F)c1

conformer,shape,energy above the lowest (eV)
1,C1-O2-C3-P4 -178°; O2-C3-P4-C5 -46°; C3-P4-C6-C7 115°; C8-C9-N10-O11 150°,0.000
2,C1-O2-C3-P4 -180°; O2-C3-P4-C5 -45°; C3-P4-C6-C7 120°; C8-C9-N10-O11 -30°,0.001
3,C1-O2-C3-P4 -179°; O2-C3-P4-C5 -44°; C3-P4-C6-C7 126°; C8-C9-N10-O11 31°,0.003
4,C1-O2-C3-P4 -178°; O2-C3-P4-C5 -49°; C3-P4-C6-C7 -109°; C8-C9-N10-O11 -25°,0.006
5,C1-O2-C3-P4 177°; O2-C3-P4-C5 -46°; C3-P4-C6-C7 16°; C8-C9-N10-O11 -26°,0.036

## C#CC1=CCC[C@@H]1c1ccc(C)cc1

conformer,shape,energy above the lowest (eV)
1,C6-C7-C8-C9 109°,0.000
2,C6-C7-C8-C9 103°,0.011